Geometry (computed, isolated molecules, Å, at the energy minimum)

**CC(=O)[C@H]1CCC[C@H]([N+](=O)[O-])O1, C7H11NO4**

23
C7H11NO4
O -1.6497 -2.5779 -0.7903
H 2.9260 -0.7377 -0.5221
H 0.7431 -1.0730 -1.6912
H 0.9046 -2.2761 -0.4181
H 1.7588 1.2588 -1.3725
H -3.7870 -1.2532 -0.8905
H -2.8424 0.1979 -1.3290
C 0.4120 1.5009 0.2271
H -3.1814 -0.1185 0.3554
C 1.9939 -0.4243 -0.0545
O -0.2804 0.9893 2.4492
C 0.8134 -1.2097 -0.6095
N 0.4952 1.6291 1.7637
C -2.9713 -0.6000 -0.5992
H 2.5373 1.6810 0.1516
H 2.0938 -0.6157 1.0175
C -0.4628 -0.7141 0.0389
H -0.4365 -0.9242 1.1135
O 1.3481 2.3958 2.1794
O -0.6440 0.7002 -0.1379
C -1.7082 -1.4043 -0.5003
C 1.7669 1.0607 -0.2994
H 0.1706 2.5151 -0.0816

Rotational constants (GHz): 1.642, 0.677, 0.560

**CC(=O)[C@H]1CCC[C@@H]([N+](=O)[O-])O1, C7H11NO4**

23
C7H11NO4
H 2.4550 -0.7975 0.4771
H 1.9910 0.5158 -1.5633
H -2.6519 -0.2261 -1.6778
N -1.2341 -0.7126 2.3742
H -2.3954 0.8665 -3.0706
H -2.0670 1.3890 -1.3892
O -0.7839 -0.3241 0.1227
O -2.1959 0.0132 2.2311
O -0.9930 -1.4092 3.3498
H 1.4057 -0.2396 2.6434
O -0.0320 0.0041 -3.2905
C 0.9730 0.1447 1.7215
H 0.5736 1.1430 1.9105
H 2.7915 0.8879 0.8319
C 1.3111 0.5783 -0.7157
C 1.9941 0.1876 0.5888
H 0.4877 -1.3699 -1.1299
C 0.1280 -0.3449 -0.9732
C -0.1790 -0.7471 1.2984
H 0.1233 -1.7963 1.2430
C -0.6176 0.0704 -2.2334
C -2.0272 0.5615 -2.0968
H 0.9430 1.6053 -0.6522

Rotational constants (GHz): 1.611, 0.636, 0.494

**NC(=O)c1c[nH]c2cc(O)ccc12, C9H8N2O2**

21
C9H8N2O2
H 2.0044 1.4993 -2.1457
C 1.4784 1.2572 -1.2338
H 0.6388 -0.7977 -3.0103
H -0.9485 -2.5227 -2.0921
O -2.0932 -3.2787 0.3228
H -0.3163 0.4042 2.1413
C -1.7574 -2.1425 0.6066
N 0.2995 -0.7819 -2.0676
C -0.0687 -0.1657 0.0631
C 0.1432 0.6373 1.1914
H -2.2242 -0.5112 1.7555
C 0.6229 0.1639 -1.1231
C -0.5639 -1.6939 -1.5249
O 2.4802 3.1133 -0.2065
H -2.9683 -1.9831 2.2057
N -2.2098 -1.5151 1.7404
H 2.5197 3.5571 0.6427
C 1.6438 2.0373 -0.1052
C 0.9880 1.7291 1.0979
H 1.1590 2.3537 1.9657
C -0.8277 -1.3599 -0.2240

Rotational constants (GHz): 1.929, 0.513, 0.408

**OCC[C@@H]1C=C[C@H](c2ccccc2)C=C1, C14H16O**

31
C14H16O
H -0.2486 0.2380 -1.3912
C 1.8433 1.0096 0.9730
C -0.1323 -3.0794 -0.7369
H -1.2363 -1.2157 1.8626
H 0.2031 -3.7747 0.0224
C 1.7852 -0.2243 0.4715
C 0.8055 1.6071 1.8758
H 1.0864 -2.0621 1.2623
C -0.7341 -3.5577 -1.8971
H -1.3181 -0.6028 -3.4429
H -0.8648 -4.6218 -2.0359
C 0.3198 2.9714 1.3490
C -0.3853 -0.5859 1.6309
C -0.3243 0.6517 2.1271
H -1.6315 -3.0371 -3.7768
H -1.1307 1.0091 2.7578
H 1.2787 1.8148 2.8437
H 2.6871 1.6423 0.7202
H 1.1802 3.6445 1.3054
C 0.6687 -1.1910 0.7444
C -0.3223 2.9325 -0.0280
H -0.3920 3.4001 2.0574
C -0.9869 -1.3010 -2.6871
O -1.5966 2.3098 -0.0440
H -0.4914 3.9493 -0.3775
H 0.3554 2.4485 -0.7402
C -1.1635 -2.6688 -2.8748
H 2.5764 -0.5761 -0.1799
C 0.0472 -1.7124 -0.5396
H -1.4931 1.4093 0.2762
C -0.3853 -0.8273 -1.5279

Rotational constants (GHz): 1.153, 0.401, 0.344